Calculated electron affinities of radicals (isolated molecules, 298.15 K, ±2 kJ/mol)

radical	anion	electron affinity (kJ/mol)
N[C](F)C(=O)NCC1CC1	N[C-](F)C(=O)NCC1CC1	99
N[C](F)C(=O)NCC=O	N[C-](F)C(=O)NCC=O	127
N[C](F)C(=O)NCO	N[C-](F)C(=O)NCO	132
N[C](F)C(=O)NCC(F)(F)F	N[C-](F)C(=O)NCC(F)(F)F	133
N[C](Cl)C(=O)NCc1ccccc1	N[C-](Cl)C(=O)NCc1ccccc1	134
N[C](F)C(=O)NCCO	N[C-](F)C(=O)NCCO	143
N[C](Cl)C(=O)NCO	N[C-](Cl)C(=O)NCO	146
N[C](F)C(=O)NCCl	N[C-](F)C(=O)NCCl	146
N[C](Cl)C(=O)NCS	N[C-](Cl)C(=O)NCS	147
N[C](Cl)C(=O)NCC=O	N[C-](Cl)C(=O)NCC=O	152
N[C](Cl)C(=O)NCCO	N[C-](Cl)C(=O)NCCO	158
N[C](Cl)C(=O)NC[N+](=O)[O-]	N[C-](Cl)C(=O)NC[N+](=O)[O-]	172
NC(F)C(=O)N[CH]C=O	NC(F)C(=O)N[CH-]C=O	199
NC(Cl)C(=O)N[CH]C=O	NC(Cl)C(=O)N[CH-]C=O	211
NC(F)C(=O)NCC[O]	NC(F)C(=O)NCC[O-]	262
NC(Cl)C(=O)NC[O]	NC(Cl)C(=O)NC[O-]	263
NC(Cl)C(=O)NC[S]	NC(Cl)C(=O)NC[S-]	264
NC(F)C(=O)NC[O]	NC(F)C(=O)NC[O-]	285
NC(F)C(=O)[N]CC1CC1	NC(F)C(=O)[N-]CC1CC1	298
NC(Cl)C(=O)[N]Cc1ccccc1	NC(Cl)C(=O)[N-]Cc1ccccc1	324
NC(F)C(=O)[N]CO	NC(F)C(=O)[N-]CO	328
NC(Cl)C(=O)[N]CCO	NC(Cl)C(=O)[N-]CCO	330
NC(Cl)C(=O)[N]CO	NC(Cl)C(=O)[N-]CO	338
NC(Cl)C(=O)[N]CS	NC(Cl)C(=O)[N-]CS	338
NC(F)C(=O)[N]CCO	NC(F)C(=O)[N-]CCO	338
NC(F)C(=O)[N]CC=O	NC(F)C(=O)[N-]CC=O	340
NC(F)C(=O)[N]CC(F)(F)F	NC(F)C(=O)[N-]CC(F)(F)F	349
NC(F)C(=O)[N]CCl	NC(F)C(=O)[N-]CCl	349
NC(Cl)C(=O)[N]CC=O	NC(Cl)C(=O)[N-]CC=O	352
NC(Cl)C(=O)[N]C[N+](=O)[O-]	NC(Cl)C(=O)[N-]C[N+](=O)[O-]	388